# Computed proton affinities (gas phase, 298.15 K, from a machine-learned potential, ±0.5 kcal/mol)

## COC(O)(CN)Cc1ccccc1

ion formed: atom; proton affinity (kcal/mol)
COC(O)(C[NH3+])Cc1ccccc1: N; 225.3

## Nc1nc(C=O)n[nH]1

Nc1[nH]nc(C=O)[nH+]1: N; 217.5
Nc1nc(C=O)[nH+][nH]1: N; 209.1
Nc1nc(C=[OH+])n[nH]1: O; 203.9
[NH3+]c1nc(C=O)n[nH]1: N; 184.6

## C=Cc1cc(N(C)C)ncc1C(C)C

C=Cc1cc(N(C)C)[nH+]cc1C(C)C: N; 239.2
C=Cc1cc([NH+](C)C)ncc1C(C)C: N; 228.3

## N#CC(O)C=CC(=O)Cc1ccccc1

N#CC(O)C=CC(=[OH+])Cc1ccccc1: O; 203.9
[NH+]#CC(O)C=CC(=O)Cc1ccccc1: N; 189.6

## CN=C(Cc1ccncc1)C(F)F

CN=C(Cc1cc[nH+]cc1)C(F)F: N; 224.4
C[NH+]=C(Cc1ccncc1)C(F)F: N; 215.1

## C=CCOC(=O)OC

C=CCOC(=[OH+])OC: O; 201.1
C=CC[OH+]C(=O)OC: O; 180.8
C=CCOC(=O)[OH+]C: O; 178.6

## C#Cc1cc(N)on1

C#Cc1cc(N)o[nH+]1: N; 214.9
C#Cc1cc([NH3+])on1: N; 189.7

## COCCC(C#N)CCl

C[OH+]CCC(C#N)CCl: O; 196.2
COCCC(C#[NH+])CCl: N; 193.6